Calculated proton affinities (gas phase, 298.15 K, ±1.9 kJ/mol)

C#CC(=O)CF

ion formed,atom,proton affinity (kJ/mol)
C#CC(=[OH+])CF,O,783.6

C#CC(=O)C[N+](=O)[O-]

ion formed,atom,proton affinity (kJ/mol)
C#CC(=[OH+])C[N+](=O)[O-],O,782.3

C#CCC(=O)C(C)=O

ion formed,atom,proton affinity (kJ/mol)
C#CCC(=O)C(C)=[OH+],O,787.5
C#CCC(=[OH+])C(C)=O,O,785.0

C#CCC(=O)CC(=O)O

ion formed,atom,proton affinity (kJ/mol)
C#CCC(=[OH+])CC(=O)O,O,843.7
C#CCC(=O)CC(O)=[OH+],O,843.2

C#CCC(=O)CC(C)=O

ion formed,atom,proton affinity (kJ/mol)
C#CCC(=O)CC(C)=[OH+],O,860.2

C#CCC(=O)CC1CC1

ion formed,atom,proton affinity (kJ/mol)
C#CCC(=[OH+])CC1CC1,O,844.3

C#CCC(=O)CCN

ion formed,atom,proton affinity (kJ/mol)
C#CCC(=O)CC[NH3+],N,937.3

C#CCC(=O)CSC

ion formed,atom,proton affinity (kJ/mol)
C#CCC(=[OH+])CSC,O,847.8
C#CCC(=O)C[SH+]C,S,839.8